Computed acidities (isolated molecules, 298.15 K, ±0.6 kcal/mol):

Cc1ccc2cccc(C(=O)O)c2c1

ion formed	atom	deprotonation enthalpy (kcal/mol)
Cc1ccc2cccc(C(=O)[O-])c2c1	O	338.4

Cc1ccc(CC(=O)C(=O)O)cc1

ion formed	atom	deprotonation enthalpy (kcal/mol)
Cc1ccc([CH-]C(=O)C(=O)O)cc1	C	327.9
Cc1ccc(CC(=O)C(=O)[O-])cc1	O	333.7

Cc1ccc(S(=O)(=O)c2cnsc2)c(C(N)=O)c1

ion formed	atom	deprotonation enthalpy (kcal/mol)
Cc1ccc(S(=O)(=O)c2cnsc2)c(C([NH-])=O)c1	N	344.5

O=[N+]([O-])CCCCl

ion formed	atom	deprotonation enthalpy (kcal/mol)
O=[N+]([O-])[CH-]CCCl	C	348.0

O=S(=O)(O)OC1CCCC(O)C1

ion formed	atom	deprotonation enthalpy (kcal/mol)
O=S(=O)([O-])OC1CCCC(O)C1	O	310.8
O=S(=O)(O)OC1CCCC([O-])C1	O	360.8

C=CC1CCCC(CO)N1

ion formed	atom	deprotonation enthalpy (kcal/mol)
C=CC1CCCC(C[O-])N1	O	371.0
C=CC1CCCC(CO)[N-]1	N	373.9

CC(=O)NC1CCCC(C(F)(F)F)C1

ion formed	atom	deprotonation enthalpy (kcal/mol)
CC(=O)[N-]C1CCCC(C(F)(F)F)C1	N	351.8
[CH2-]C(=O)NC1CCCC(C(F)(F)F)C1	C	371.6

OCC=NCBr

ion formed	atom	deprotonation enthalpy (kcal/mol)
[O-]CC=NCBr	O	362.0

C#Cc1nc(P(C)C[N+](=O)[O-])n[nH]1

ion formed	atom	deprotonation enthalpy (kcal/mol)
C#Cc1nc(P(C)C[N+](=O)[O-])n[n-]1	N	325.8
C#Cc1nc(P(C)[CH-][N+](=O)[O-])n[nH]1	C	345.1
[C-]#Cc1nc(P(C)C[N+](=O)[O-])n[nH]1	C	353.5